Computed bond lengths and angles (gas phase, atoms numbered as in the SMILES, hydrogens last):

**N#CC/C=N/CC(F)(F)F**

bond,length (Å)
N1#C2,1.156
C2-C3,1.463
C3-C4,1.504
C4=N5,1.265
N5-C6,1.446
C6-C7,1.512
C7-F8,1.338
C7-F9,1.330
C7-F10,1.337

angle,value (degrees)
N1-C2-C3,178.5
C2-C3-C4,111.4
C3-C4-N5,119.9
C4-N5-C6,116.7
N5-C6-C7,109.7
C6-C7-F8,109.9
C6-C7-F9,112.4
C6-C7-F10,111.3
F8-C7-F9,107.8
F8-C7-F10,107.5
F9-C7-F10,107.7

**N#CC/C=N\Cc1ccncc1**

bond,length (Å)
N1#C2,1.156
C2-C3,1.460
C3-C4,1.517
C4=N5,1.268
N5-C6,1.461
C6-C7,1.509
C7:C8,1.392
C8:C9,1.389
C9:N10,1.336
N10:C11,1.334
C11:C12,1.390
C12:C7,1.391

angle,value (degrees)
N1-C2-C3,178.6
C2-C3-C4,111.7
C3-C4-N5,126.5
C4-N5-C6,118.4
N5-C6-C7,113.0
C6-C7-C8,121.7
C6-C7-C12,120.9
C8-C7-C12,117.4
C7-C8-C9,118.9
C8-C9-N10,124.0
C9-N10-C11,116.6
N10-C11-C12,123.8
C11-C12-C7,119.2

**N#CCC/N=C\C1CCC1**

bond,length (Å)
N1#C2,1.156
C2-C3,1.463
C3-C4,1.529
C4-N5,1.451
N5=C6,1.273
C6-C7,1.500
C7-C8,1.556
C8-C9,1.542
C9-C10,1.544
C10-C7,1.544

angle,value (degrees)
N1-C2-C3,178.0
C2-C3-C4,111.2
C3-C4-N5,108.6
C4-N5-C6,119.0
N5-C6-C7,128.8
C6-C7-C8,118.4
C6-C7-C10,117.8
C8-C7-C10,87.8
C7-C8-C9,88.1
C8-C9-C10,88.3
C9-C10-C7,88.5